Reaction thermochemistry (computed, isolated molecules, 298.15 K, from a machine-learned potential, ±3 kJ/mol)

| reaction | heat of reaction (kJ/mol) |
| --- | --- |
| CN(C)c1nc(CO)co1 + C ⇌ CO + Cc1coc(N(C)C)n1 | 20.4 |
| CN(C)c1nc(CO)co1 + ClCl ⇌ CN(C)c1nc(C(O)Cl)co1 + Cl | -137.7 |
| CN(C)c1nc(CO)co1 + ClCl ⇌ CN(C)c1nc(CO)c(Cl)o1 + Cl | -107.4 |
| CN(C)c1nc(CO)co1 + ClCl ⇌ CN(CCl)c1nc(CO)co1 + Cl | -131.7 |
| CN(C)c1nc(Cc2ccccc2)co1 + ClCl ⇌ CN(C)c1nc(Cc2ccccc2Cl)co1 + Cl | -123.3 |
| CN(C)c1nc(Cc2ccccc2)co1 + ClCl ⇌ CN(C)c1nc(C(Cl)c2ccccc2)co1 + Cl | -115.8 |
| CN(C)c1nc(Cc2ccccc2)co1 + O[N+](=O)[O-] ⇌ CN(C)c1nc(Cc2ccccc2)c([N+](=O)[O-])o1 + O | -114.8 |
| CN(C)c1nc(Cc2ccccc2)co1 + C ⇌ Cc1ccccc1 + Cc1coc(N(C)C)n1 | 11.7 |
| CN(C)c1nc(F)co1 + ClCl ⇌ CN(C)c1nc(F)c(Cl)o1 + Cl | -100.5 |
| CN(C)c1nc(F)co1 + O[N+](=O)[O-] ⇌ CN(C)c1nc(F)c([N+](=O)[O-])o1 + O | -101.3 |
| CN(C)c1nc(F)co1 + ClCl ⇌ CN(CCl)c1nc(F)co1 + Cl | -130.5 |
| CN(C)c1nc(N)co1 + ClCl ⇌ CN(C)c1nc(N)c(Cl)o1 + Cl | -109.9 |
| CN(C)c1nc(N)co1 + ClCl ⇌ CN(CCl)c1nc(N)co1 + Cl | -133.4 |
| CN(C)c1nc(N)co1 + O[N+](=O)[O-] ⇌ CN(C)c1nc(N)c([N+](=O)[O-])o1 + O | -147.1 |